## Isomers (calculated, gas phase, 298.15 K)

### C14H22F3N3S (±0.013 eV)

isomer,ΔH relative to the lowest isomer listed (eV)
CN[C@@H]1CSC[C@@H]([C@@H](C#N)[C@@H]2C[C@@H](N)[C@H](C(F)(F)F)C2)C1,0.000
CN[C@@H]1CSC[C@@H]([C@@H](C#N)[C@@H]2C[C@@H](C(F)(F)F)[C@@H](N)C2)C1,0.085
CN[C@@H]1CSC[C@@H]([C@H](C#N)[C@@H]2C[C@@H](N)[C@H](C(F)(F)F)C2)C1,0.109
CN[C@@H]1CSC[C@@H]([C@@H](C#N)[C@@H]2C[C@@H](N)[C@@H](C(F)(F)F)C2)C1,0.218

### C11H19NS (±0.01 eV)

isomer,ΔH relative to the lowest isomer listed (eV)
C=C[C@@H](S/C=C/N(C)C)C1CCC1,0.000
C=C[C@@H](S/C=C\N(C)C)C1CCC1,0.130

### C17H26FNO2S (±0.014 eV)

isomer,ΔH relative to the lowest isomer listed (eV)
CC(C)(C)[C@@]1(C#N)C[C@@H](C(=O)C[C@H]2CCCS[C@H]2O)C[C@H]1F,0.000
CC(C)(C)[C@@]1(C#N)C[C@@H](C(=O)C[C@H]2CCCS[C@@H]2O)C[C@@H]1F,0.009
CC(C)(C)[C@@]1(C#N)C[C@H](C(=O)C[C@@H]2CCCS[C@H]2O)C[C@@H]1F,0.054
CC(C)(C)[C@@]1(C#N)C[C@@H](C(=O)C[C@H]2CCCS[C@@H]2O)C[C@H]1F,0.133

### C6H9NSi (±0.008 eV)

isomer,ΔH relative to the lowest isomer listed (eV)
N#CC/C=C/C=C/[SiH3],0.000
N#CC/C=C/C=C\[SiH3],0.075
N#CC/C=C\C=C\[SiH3],0.101
N#CC/C=C\C=C/[SiH3],0.178

### C15H23NOS (±0.012 eV)

isomer,ΔH relative to the lowest isomer listed (eV)
CO[C@@H]1C[C@@H]2C[C@@]3(SC)CC[C@H]3[C@H](C)[C@H]2[C@H]1C#N,0.000
CO[C@@H]1C[C@@H]2C[C@]3(SC)CC[C@H]3[C@H](C)[C@@H]2[C@@H]1C#N,0.447
CO[C@@H]1C[C@@H]2C[C@@]3(SC)CC[C@@H]3[C@@H](C)[C@H]2[C@@H]1C#N,0.565
CO[C@@H]1C[C@@H]2C[C@@]3(SC)CC[C@@H]3[C@H](C)[C@@H]2[C@H]1C#N,0.663

### C6H11NO3 (±0.009 eV)

isomer,ΔH relative to the lowest isomer listed (eV)
COC(=O)[C@@H]1C[C@@H](CO)N1,0.000
COC(=O)[C@@H]1C[C@H](CO)N1,0.067

### C11H10N2OS (±0.03 eV)

isomer,ΔH relative to the lowest isomer listed (eV)
CSc1cc(C(N)=O)cc2cccnc12,0.000
COc1c2c(cc3ncncc13)SCC2,0.937
CSc1cncc(Oc2ccccc2)n1,1.230
O=C(NC1CC1)c1ccc2nscc2c1,1.371
CSc1c(C(C)=O)ccc2ccnnc12,1.854
ONc1ccccc1/C=C/c1cscn1,2.695

### C3H4ClNO3 (±0.016 eV)

isomer,ΔH relative to the lowest isomer listed (eV)
O=C[C@@H](NCl)C(=O)O,0.000
O=C(CO)O/N=C\Cl,0.806
O=C(CCCl)[N+](=O)[O-],1.882
O=[N+]([O-])/C=C/[C@@H](O)Cl,2.355